Relaxed molecules: computed positions (bohr); atoms in the order of the SMILES, hydrogens last

atom	x (bohr)	y (bohr)	z (bohr)
C1	-5.114	-2.021	-0.854
C2	-2.769	-1.257	-1.433
C3	-1.077	-0.325	0.505
C4	1.301	0.513	0.155
C5	2.891	1.438	2.264
O6	4.981	2.297	1.938
S7	1.554	1.201	5.360
C8	2.536	0.594	-2.403
F9	2.634	-1.766	-3.424
F10	1.154	2.034	-4.029
H11	-6.383	-2.719	-2.289
H12	-5.800	-1.956	1.070
H13	-2.104	-1.327	-3.359
H14	-1.843	-0.309	2.408
H15	3.597	2.247	6.413
H16	4.439	1.349	-2.321

SMILES: C=C/C=C(/C(=O)S)C(F)F

---

atom	x (bohr)	y (bohr)	z (bohr)
O1	0.538	-3.849	6.814
C2	-1.108	-4.142	5.271
O3	-3.332	-5.249	5.813
C4	-0.963	-3.344	2.555
C5	1.550	-2.096	1.997
O6	1.738	-1.497	-0.648
C7	0.548	0.598	-1.337
O8	-0.657	1.980	0.013
O9	0.911	0.922	-3.816
C10	-0.326	3.077	-4.855
C11	1.133	5.468	-4.309
F12	-0.137	7.416	-5.391
F13	3.445	5.346	-5.399
H14	-3.273	-5.692	7.582
H15	-1.233	-5.007	1.369
H16	-2.522	-2.054	2.170
H17	3.111	-3.374	2.358
H18	1.793	-0.391	3.111
H19	-0.366	2.776	-6.885
H20	-2.228	3.259	-4.103
H21	1.374	5.859	-2.306

SMILES: O=C(O)CCOC(=O)OCC(F)F

---

atom	x (bohr)	y (bohr)	z (bohr)
C1	2.489	1.609	-2.947
C2	0.850	0.673	-0.945
C3	-0.515	-0.101	0.708
C4	-2.163	-0.936	2.713
O5	-3.035	0.411	4.322
O6	-2.626	-3.433	2.574
H7	1.477	2.967	-4.115
H8	3.133	0.065	-4.139
H9	4.130	2.552	-2.143
H10	-3.740	-3.811	3.970

SMILES: CC#CC(=O)O

---

atom	x (bohr)	y (bohr)	z (bohr)
C1	0.983	-3.711	-2.573
C2	1.896	-1.526	-3.444
C3	1.383	0.980	-2.214
C4	0.281	0.679	0.433
C5	-0.695	3.154	1.408
C6	-0.487	3.854	4.069
O7	1.155	4.951	2.219
C8	-1.798	-1.318	0.413
C9	-0.720	-3.891	-0.311
H10	1.465	-5.451	-3.535
H11	3.071	-1.529	-5.119
H12	0.069	2.067	-3.389
H13	3.118	2.092	-2.122
H14	1.786	0.053	1.706
H15	-2.223	3.991	0.319
H16	0.426	2.555	5.360
H17	-1.834	5.149	4.898
H18	-3.240	-0.769	-0.963
H19	-2.720	-1.417	2.257
H20	-2.246	-5.220	-0.698
H21	0.333	-4.684	1.284

SMILES: C1=CC[C@@H]([C@H]2CO2)CC1